Calculated bond strengths (gas phase, 298.15 K, ±0.02 eV)

C1CCC2NCSCC23CCCC3C1:

| bond | radicals formed | bond dissociation enthalpy (eV) |
| --- | --- | --- |
| C-H | [CH]1CCC2CCCC23CSCNC3C1 + [H] (hydrogen atom) | 4.284 |
| C-H | [CH]1CCCC2CCCC23CSCNC13 + [H] (hydrogen atom) | 4.265 |
| C-H | [CH]1CCC2NCSCC23CCCC3C1 + [H] (hydrogen atom) | 4.259 |
| C-H | [CH]1CCC2CCCCC3NCSCC123 + [H] (hydrogen atom) | 4.213 |
| C-H | [CH]1CCCC2NCSCC23CCCC13 + [H] (hydrogen atom) | 4.189 |
| C-H | [CH]1CC2CCCCC3NCSCC23C1 + [H] (hydrogen atom) | 4.180 |
| C-H | [CH]1CCC23CSCNC2CCCCC13 + [H] (hydrogen atom) | 4.143 |
| N-H | C1CCC2[N]CSCC23CCCC3C1 + [H] (hydrogen atom) | 4.127 |
| C-H | C1CCC2NCSCC23CCC[C]3C1 + [H] (hydrogen atom) | 4.074 |
| C-H | C1CCC2CCCC23CSCN[C]3C1 + [H] (hydrogen atom) | 4.020 |
| C-H | [CH]1SCNC2CCCCC3CCCC132 + [H] (hydrogen atom) | 3.995 |
| C-H | [CH]1NC2CCCCC3CCCC32CS1 + [H] (hydrogen atom) | 3.883 |

O=C1CCCN1Br:

| bond | radicals formed | bond dissociation enthalpy (eV) |
| --- | --- | --- |
| C-H | O=C1C[CH]CN1Br + [H] (hydrogen atom) | 4.288 |
| C-H | O=C1[CH]CCN1Br + [H] (hydrogen atom) | 4.124 |
| C-H | O=C1CC[CH]N1Br + [H] (hydrogen atom) | 4.093 |
| Br-N | O=C1CCC[N]1 + [Br] (bromine atom) | 2.364 |

C#CCCC(O)(C#N)OC(C)=O:

| bond | radicals formed | bond dissociation enthalpy (eV) |
| --- | --- | --- |
| C-H | [C]#CCCC(O)(C#N)OC(C)=O + [H] (hydrogen atom) | 5.791 |
| C-C | [C]#C + [CH2]CC(O)(C#N)OC(C)=O | 5.431 |
| O-H | C#CCCC([O])(C#N)OC(C)=O + [H] (hydrogen atom) | 4.881 |
| C-C | C#CCC[C](O)OC(C)=O + [C]#N | 4.810 |
| C-H | C#CC[CH]C(O)(C#N)OC(C)=O + [H] (hydrogen atom) | 4.461 |
| C-O | C#CCCC([O])(O)C#N + C[C]=O (acetyl radical) | 4.444 |
| C-H | C#CCCC(O)(C#N)OC([CH2])=O + [H] (hydrogen atom) | 4.277 |
| C-C | C#CCCC(O)(C#N)O[C]=O + [CH3] (methyl radical) | 4.209 |
| C-O | C#CCC[C](C#N)OC(C)=O + [OH] (hydroxyl radical) | 4.080 |
| C-H | C#C[CH]CC(O)(C#N)OC(C)=O + [H] (hydrogen atom) | 3.888 |
| C-C | C#CC[CH2] + CC(=O)O[C](O)C#N | 3.718 |
| C-C | C#C[CH2] + [CH2]C(O)(C#N)OC(C)=O | 3.548 |
| C-O | C#CCC[C](O)C#N + CC([O])=O | 3.479 |

CC(=O)C(CCC(=O)O)CS(C)(=O)=O:

| bond | radicals formed | bond dissociation enthalpy (eV) |
| --- | --- | --- |
| O-H | CC(=O)C(CCC([O])=O)CS(C)(=O)=O + [H] (hydrogen atom) | 4.775 |
| C-O | CC(=O)C(CC[C]=O)CS(C)(=O)=O + [OH] (hydroxyl radical) | 4.767 |
| C-H | [CH2]S(=O)(=O)CC(CCC(=O)O)C(C)=O + [H] (hydrogen atom) | 4.529 |
| C-H | CC(=O)C([CH]S(C)(=O)=O)CCC(=O)O + [H] (hydrogen atom) | 4.318 |
| C-H | CC(=O)C([CH]CC(=O)O)CS(C)(=O)=O + [H] (hydrogen atom) | 4.265 |
| C-H | [CH2]C(=O)C(CCC(=O)O)CS(C)(=O)=O + [H] (hydrogen atom) | 4.173 |
| C-H | CC(=O)C(C[CH]C(=O)O)CS(C)(=O)=O + [H] (hydrogen atom) | 4.059 |
| C-C | [CH2]CC(CS(C)(=O)=O)C(C)=O + O=[C]O | 4.001 |
| C-H | CC(=O)[C](CCC(=O)O)CS(C)(=O)=O + [H] (hydrogen atom) | 3.825 |
| C-C | [CH3] (methyl radical) + CS(=O)(=O)CC([C]=O)CCC(=O)O | 3.752 |
| C-C | [CH2]C(CS(C)(=O)=O)C(C)=O + [CH2]C(=O)O | 3.689 |
| C-C | CC(=O)[CH]CCC(=O)O + [CH2]S(C)(=O)=O | 3.627 |
| C-C | CC(=O)[CH]CS(C)(=O)=O + [CH2]CC(=O)O | 3.466 |
| C-C | C[C]=O (acetyl radical) + CS(=O)(=O)C[CH]CCC(=O)O | 3.432 |
| C-S | CC(=O)C(CCC(=O)O)C[S](=O)=O + [CH3] (methyl radical) | 3.149 |
| C-S | [CH2]C(CCC(=O)O)C(C)=O + C[S](=O)=O | 3.110 |